## Calculated proton affinities of NC=CC=O (isolated molecules, 298.15 K, ±0.017 eV)

ion formed,atom,proton affinity (eV)
NC=CC=[OH+],O,9.299
[NH3+]C=CC=O,N,8.636